Effects of one substituent (computed, isolated molecules, 298.15 K, ±0.02 eV):

Bond dissociation enthalpy

{"substituent": "cyclopropyl", "molecule": "C1CN(C2CC2)CCO1", "product": "[CH]1COCCN1C1CC1 + [H]", "bond_dissociation_enthalpy_ev": 4.059}
{"substituent": "phenyl", "molecule": "c1ccc(N2CCOCC2)cc1", "product": "[CH]1COCCN1c1ccccc1 + [H]", "bond_dissociation_enthalpy_ev": 4.023}
{"substituent": "amino", "molecule": "NN1CCOCC1", "product": "NN1[CH]COCC1 + [H]", "bond_dissociation_enthalpy_ev": 4.073}
{"substituent": "methylthio", "molecule": "CSN1CCOCC1", "product": "CSN1[CH]COCC1 + [H]", "bond_dissociation_enthalpy_ev": 4.069}
{"substituent": "trifluoromethyl", "molecule": "FC(F)(F)N1CCOCC1", "product": "FC(F)(F)N1[CH]COCC1 + [H]", "bond_dissociation_enthalpy_ev": 4.178}
{"substituent": "carboxy", "molecule": "O=C(O)N1CCOCC1", "product": "O=C(O)N1[CH]COCC1 + [H]", "bond_dissociation_enthalpy_ev": 4.100}
{"substituent": "methylsulfonyl", "molecule": "CS(=O)(=O)N1CCOCC1", "product": "CS(=O)(=O)N1[CH]COCC1 + [H]", "bond_dissociation_enthalpy_ev": 4.141}
{"substituent": "dimethylamino", "molecule": "CN(C)N1CCOCC1", "product": "CN(C)N1[CH]COCC1 + [H]", "bond_dissociation_enthalpy_ev": 4.039}
{"substituent": "isopropyl", "molecule": "CC(C)N1CCOCC1", "product": "CC(C)N1[CH]COCC1 + [H]", "bond_dissociation_enthalpy_ev": 3.989}
{"substituent": "nitro", "molecule": "O=[N+]([O-])N1CCOCC1", "product": "O=[N+]([O-])N1[CH]COCC1 + [H]", "bond_dissociation_enthalpy_ev": 4.098}
{"substituent": "methoxy", "molecule": "CON1CCOCC1", "product": "CON1[CH]COCC1 + [H]", "bond_dissociation_enthalpy_ev": 4.174}
{"substituent": "ethynyl", "molecule": "C#CN1CCOCC1", "product": "C#CN1[CH]COCC1 + [H]", "bond_dissociation_enthalpy_ev": 4.099}

{"substituent": "amino", "molecule": "C#Cc1cnc(N)cn1", "product": "C#Cc1cnc(N)[c]n1 + [H]", "bond_dissociation_enthalpy_ev": 4.577}
{"substituent": "hydroxymethyl", "molecule": "C#Cc1cnc(CO)cn1", "product": "C#Cc1cnc(CO)[c]n1 + [H]", "bond_dissociation_enthalpy_ev": 4.640}
{"substituent": "mercapto", "molecule": "C#Cc1cnc(S)cn1", "product": "C#Cc1cnc(S)[c]n1 + [H]", "bond_dissociation_enthalpy_ev": 4.647}
{"substituent": "ethynyl", "molecule": "C#Cc1cnc(C#C)cn1", "product": "C#Cc1[c]nc(C#C)cn1 + [H]", "bond_dissociation_enthalpy_ev": 4.688}
{"substituent": "fluoro", "molecule": "C#Cc1cnc(F)cn1", "product": "C#Cc1cnc(F)[c]n1 + [H]", "bond_dissociation_enthalpy_ev": 4.697}
{"substituent": "aminomethyl", "molecule": "C#Cc1cnc(CN)cn1", "product": "C#Cc1cnc(CN)[c]n1 + [H]", "bond_dissociation_enthalpy_ev": 4.616}
{"substituent": "cyano", "molecule": "C#Cc1cnc(C#N)cn1", "product": "C#Cc1cnc(C#N)[c]n1 + [H]", "bond_dissociation_enthalpy_ev": 4.716}
{"substituent": "acetyl", "molecule": "C#Cc1cnc(C(C)=O)cn1", "product": "C#Cc1cnc(C(C)=O)[c]n1 + [H]", "bond_dissociation_enthalpy_ev": 4.732}
{"substituent": "cyclopropyl", "molecule": "C#Cc1cnc(C2CC2)cn1", "product": "C#Cc1cnc(C2CC2)[c]n1 + [H]", "bond_dissociation_enthalpy_ev": 4.638}
{"substituent": "vinyl", "molecule": "C#Cc1cnc(C=C)cn1", "product": "C#Cc1cnc(C=C)[c]n1 + [H]", "bond_dissociation_enthalpy_ev": 4.618}
{"substituent": "carbamoyl", "molecule": "C#Cc1cnc(C(N)=O)cn1", "product": "C#Cc1cnc(C(N)=O)[c]n1 + [H]", "bond_dissociation_enthalpy_ev": 4.764}
{"substituent": "benzyl", "molecule": "C#Cc1cnc(Cc2ccccc2)cn1", "product": "C#Cc1cnc(Cc2ccccc2)[c]n1 + [H]", "bond_dissociation_enthalpy_ev": 4.639}

Proton affinity

{"substituent": "H", "molecule": "CSSCS(C)(=O)=O", "product": "CS[SH+]CS(C)(=O)=O", "proton_affinity_ev": 8.123}
{"substituent": "4-chlorophenyl", "molecule": "CS(=O)(=O)CSSCc1ccc(Cl)cc1", "product": "CS(=O)(=O)C[SH+]SCc1ccc(Cl)cc1", "proton_affinity_ev": 8.235}
{"substituent": "4-nitrophenyl", "molecule": "CS(=O)(=O)CSSCc1ccc([N+](=O)[O-])cc1", "product": "CS(=O)(=O)C[SH+]SCc1ccc([N+](=O)[O-])cc1", "proton_affinity_ev": 7.888}
{"substituent": "chloro", "molecule": "CS(=O)(=O)CSSCCl", "product": "CS(=O)(=O)C[SH+]SCCl", "proton_affinity_ev": 7.873}
{"substituent": "acetyl", "molecule": "CC(=O)CSSCS(C)(=O)=O", "product": "CC(=O)CS[SH+]CS(C)(=O)=O", "proton_affinity_ev": 8.245}
{"substituent": "tert-butyl", "molecule": "CC(C)(C)CSSCS(C)(=O)=O", "product": "CC(C)(C)CS[SH+]CS(C)(=O)=O", "proton_affinity_ev": 8.186}
{"substituent": "isopropyl", "molecule": "CC(C)CSSCS(C)(=O)=O", "product": "CC(C)CS[SH+]CS(C)(=O)=O", "proton_affinity_ev": 8.220}
{"substituent": "propynyl", "molecule": "CC#CCSSCS(C)(=O)=O", "product": "CC#CCS[SH+]CS(C)(=O)=O", "proton_affinity_ev": 8.408}
{"substituent": "fluoromethyl", "molecule": "CS(=O)(=O)CSSCCF", "product": "CS(=O)(=O)C[SH+]SCCF", "proton_affinity_ev": 8.155}